Electron affinities of radicals, calculated (isolated molecules, 298.15 K, ±0.5 kcal/mol)

radical	anion	electron affinity (kcal/mol)
COC(=O)C=C[CH]C(=O)O	COC(=O)C=C[CH-]C(=O)O	57.7
COC(=O)C=CCC([O])=O	COC(=O)C=CCC(=O)[O-]	87.0